Computed reaction thermochemistry (gas phase, 298.15 K, from a machine-learned potential, ±0.04 eV)

{"reaction": "CS(=O)(=O)c1ccc(S(C)(=O)=O)nn1 + chlorine (ClCl) = CS(=O)(=O)c1cc(Cl)c(S(C)(=O)=O)nn1 + hydrogen chloride (Cl)", "delta_h_ev": -1.039}
{"reaction": "CC#Cn1cccc1 + chlorine (ClCl) = CC#Cn1cccc1Cl + hydrogen chloride (Cl)", "delta_h_ev": -1.138}
{"reaction": "CC(C)(C)N(N)c1ccccc1CN + nitric acid (O[N+](=O)[O-]) = CC(C)(C)N(N)c1cccc([N+](=O)[O-])c1CN + water (O)", "delta_h_ev": -1.274}
{"reaction": "CCON(c1nn[nH]c1C(C)C)C(C)(C)C + chlorine (ClCl) = CCON(c1nn[nH]c1C(C)CCl)C(C)(C)C + hydrogen chloride (Cl)", "delta_h_ev": -1.283}